Calculated positions (Å), relaxed molecules. Atoms in no particular order

atom x y z
H1 1.951 0.423 -0.588
H2 0.919 -0.797 1.424
O3 -1.761 -1.857 1.535
C4 -0.432 -0.837 -0.185
O5 -0.247 -0.807 -1.381
H6 1.993 1.366 0.888
Br7 1.785 3.234 -1.474
H8 -1.825 -2.103 -1.438
O9 -0.586 2.212 -0.512
C10 -1.543 -1.742 0.363
O11 -2.214 -2.379 -0.592
H12 -0.317 0.424 1.504
C13 0.372 -0.069 0.821
C14 0.581 2.022 -0.523
C15 1.324 0.908 0.160

Bonds of each atom but hydrogen, with their lengths:
O3: C10 1.198
C4: O5 1.211, C10 1.534, C13 1.499
O5: C4 1.211
Br7: C14 1.955
O9: C14 1.182
C10: O3 1.198, C4 1.534, O11 1.330
O11: H8 0.971, C10 1.330
C13: H2 1.092, C4 1.499, H12 1.088, C15 1.516
C14: Br7 1.955, O9 1.182, C15 1.503
C15: H1 1.090, H6 1.090, C13 1.516, C14 1.503

Double bonds: O3=C10, C4=O5, O9=C14

SMILES: O=C(Br)CCC(=O)C(=O)O

Atoms in the order of the SMILES: O9, C14, Br7, C15, C13, C4, O5, C10, O3, O11


atom x y z
C1 -2.194 -0.831 -2.351
C2 2.636 0.262 1.687
H3 0.025 0.597 -2.658
C4 -2.395 -2.102 -1.496
H5 -3.263 -2.008 -0.846
H6 3.155 0.084 0.747
H7 -0.022 2.296 2.606
C8 -1.279 -0.291 -1.243
H9 -0.122 0.207 0.737
S10 2.069 1.899 -1.519
H11 -1.608 -1.054 -3.244
N12 0.597 0.850 0.451
C13 0.743 1.537 2.762
H14 1.410 1.872 3.553
H15 -1.869 0.279 -0.518
H16 -0.220 -2.192 -1.238
N17 -0.147 0.479 -1.675
C18 0.790 1.037 -0.871
C19 -1.089 -1.750 -0.752
H20 -2.439 -3.055 -2.014
H21 -1.041 -1.940 0.320
H22 0.258 0.620 3.106
H23 -3.063 -0.239 -2.625
H24 3.357 0.624 2.419
H25 2.223 -0.681 2.050
H26 1.963 2.214 1.124
C27 1.527 1.284 1.486

Bonds of each atom but hydrogen, with their lengths:
C1: C4 1.545, C8 1.535, H11 1.091, H23 1.087
C2: H6 1.088, H24 1.089, H25 1.092, C27 1.521
C4: C1 1.545, H5 1.088, C19 1.544, H20 1.086
C8: C1 1.535, H15 1.095, N17 1.436, C19 1.551
S10: C18 1.673
N12: H9 1.006, C18 1.349, C27 1.458
C13: H7 1.089, H14 1.088, H22 1.093, C27 1.519
N17: H3 1.005, C8 1.436, C18 1.355
C18: S10 1.673, N12 1.349, N17 1.355
C19: C4 1.544, C8 1.551, H16 1.089, H21 1.090
C27: C2 1.521, N12 1.458, C13 1.519, H26 1.089

Double bond: S10=C18

SMILES: CC(C)NC(=S)NC1CCC1

Atoms in the order of the SMILES: C13, C27, C2, N12, C18, S10, N17, C8, C19, C4, C1


atom x y z
C1 1.849 -1.241 0.518
H2 3.450 -0.102 -0.492
H3 -1.479 -1.277 1.203
H4 1.078 -1.009 1.253
C5 2.257 1.227 0.592
C6 1.229 -1.888 -0.697
C7 -0.846 0.945 -1.270
C8 -1.452 -0.344 0.659
H9 -0.220 -1.445 -2.288
N10 -3.182 4.074 1.570
C11 -0.123 -1.422 -1.211
C12 -2.058 0.774 1.219
H13 1.403 1.377 1.241
C14 0.025 -2.767 -0.549
H15 1.935 -2.164 -1.471
C16 -1.452 2.065 -0.730
H17 -2.537 0.710 2.185
C18 -2.680 3.140 1.103
H19 -0.369 -2.887 0.449
H20 -0.367 1.013 -2.238
H21 2.821 2.102 0.302
H22 -1.457 3.003 -1.266
C23 -2.056 1.984 0.528
H24 2.528 -1.960 0.986
H25 -0.066 -3.641 -1.176
C26 2.596 0.010 0.168
C27 -0.826 -0.275 -0.585

Bonds of each atom but hydrogen, with their lengths:
C1: H4 1.090, C6 1.510, H24 1.094, C26 1.499
C5: H13 1.083, H21 1.081, C26 1.333
C6: C1 1.510, C11 1.520, C14 1.498, H15 1.083
C7: C16 1.383, H20 1.082, C27 1.399
C8: H3 1.080, C12 1.390, C27 1.394
N10: C18 1.159
C11: C6 1.520, H9 1.082, C14 1.506, C27 1.484
C12: C8 1.390, H17 1.080, C23 1.393
C14: C6 1.498, C11 1.506, H19 1.080, H25 1.079
C16: C7 1.383, H22 1.080, C23 1.398
C18: N10 1.159, C23 1.434
C23: C12 1.393, C16 1.398, C18 1.434
C26: C1 1.499, H2 1.085, C5 1.333
C27: C7 1.399, C8 1.394, C11 1.484

Double bond: C5=C26
Triple bond: N10#C18
Aromatic bonds: C7:C16, C7:C27, C8:C12, C8:C27, C12:C23, C16:C23

SMILES: C=CC[C@H]1C[C@H]1c1ccc(C#N)cc1

Atoms in the order of the SMILES: C5, C26, C1, C6, C14, C11, C27, C7, C16, C23, C18, N10, C12, C8


atom x y z
C1 1.217 2.329 -1.149
C2 -1.870 1.674 -4.792
C3 -0.020 -3.426 4.328
C4 1.159 -1.300 1.406
C5 0.001 -2.402 3.229
H6 1.164 2.288 1.047
C7 0.078 -0.441 1.191
H8 -0.828 1.166 0.143
C9 -0.578 1.794 -2.852
H10 -1.891 0.066 1.860
H11 -1.964 2.755 -4.852
H12 2.043 -1.221 0.787
H13 1.389 1.027 -2.922
C14 1.262 1.610 0.202
H15 0.406 -4.371 3.993
H16 0.531 3.173 -1.095
H17 -2.736 1.272 -4.271
H18 -1.036 -3.613 4.671
C19 0.663 1.296 -2.158
H20 2.203 1.067 0.319
C21 0.286 0.056 -1.307
O22 -1.427 2.489 -2.353
H23 -1.783 1.239 -5.780
C24 -1.039 -0.585 2.010
C25 1.120 -2.261 2.405
H26 1.970 -2.917 2.550
H27 -1.960 -1.640 3.633
H28 1.114 -0.655 -1.319
O29 -0.667 1.315 -4.106
C30 0.110 0.606 0.113
C31 -1.077 -1.550 3.013
H32 -0.598 -0.463 -1.675
H33 0.564 -3.089 5.185
H34 2.191 2.706 -1.457

Bonds of each atom but hydrogen, with their lengths:
C1: C14 1.531, H16 1.089, C19 1.547, H34 1.089
C2: H11 1.087, H17 1.088, H23 1.083, O29 1.431
C3: C5 1.502, H15 1.089, H18 1.089, H33 1.090
C4: C7 1.397, H12 1.082, C25 1.387
C5: C3 1.502, C25 1.397, C31 1.391
C7: C4 1.397, C24 1.393, C30 1.503
C9: C19 1.507, O22 1.205, O29 1.345
C14: C1 1.531, H6 1.088, H20 1.093, C30 1.531
C19: C1 1.547, C9 1.507, H13 1.088, C21 1.550
C21: C19 1.550, H28 1.091, C30 1.533, H32 1.089
O22: C9 1.205
C24: C7 1.393, H10 1.083, C31 1.392
C25: C4 1.387, C5 1.397, H26 1.083
O29: C2 1.431, C9 1.345
C30: C7 1.503, H8 1.093, C14 1.531, C21 1.533
C31: C5 1.391, C24 1.392, H27 1.083

Double bond: C9=O22
Aromatic bonds: C4:C7, C4:C25, C5:C25, C5:C31, C7:C24, C24:C31

SMILES: COC(=O)[C@H]1CC[C@H](c2ccc(C)cc2)C1

Atoms in the order of the SMILES: C2, O29, C9, O22, C19, C1, C14, C30, C7, C4, C25, C5, C3, C31, C24, C21


atom x y z
C1 -0.994 0.778 3.179
C2 1.023 -1.113 -1.487
C3 0.665 1.386 -1.482
H4 -1.682 -1.615 -4.192
C5 1.710 1.892 0.858
H6 -1.998 -0.983 3.957
H7 2.664 2.288 0.555
C8 -0.230 -2.576 -2.937
C9 -0.032 1.189 2.117
H10 -0.368 -1.289 3.345
H11 1.279 -3.238 -1.560
H12 -1.699 -1.044 2.223
H13 -0.077 2.085 -1.875
C14 0.723 1.462 0.007
H15 1.768 -0.969 -0.714
C16 -1.283 -0.723 3.178
C17 -0.919 -1.478 -3.438
H18 -1.162 0.616 0.422
C19 -0.633 -0.200 -2.964
H20 -0.574 1.071 4.141
H21 -0.452 -3.569 -3.299
C22 0.342 -0.002 -1.991
H23 1.751 1.964 3.103
C24 0.742 -2.389 -1.958
H25 -1.172 0.653 -3.358
H26 1.633 1.707 -1.871
C27 1.232 1.722 2.191
H28 -1.930 1.330 3.067
N29 -0.328 1.043 0.783

Bonds of each atom but hydrogen, with their lengths:
C1: C9 1.491, C16 1.529, H20 1.090, H28 1.092
C2: H15 1.083, C22 1.397, C24 1.389
C3: H13 1.093, C14 1.492, C22 1.513, H26 1.092
C5: H7 1.076, C14 1.372, C27 1.426
C8: C17 1.390, H21 1.080, C24 1.392
C9: C1 1.491, C27 1.374, N29 1.374
C14: C3 1.492, C5 1.372, N29 1.372
C16: C1 1.529, H6 1.089, H10 1.089, H12 1.090
C17: H4 1.081, C8 1.390, C19 1.393
C19: C17 1.393, C22 1.392, H25 1.083
C22: C2 1.397, C3 1.513, C19 1.392
C24: C2 1.389, C8 1.392, H11 1.081
C27: C5 1.426, C9 1.374, H23 1.077
N29: C9 1.374, C14 1.372, H18 1.004

Aromatic bonds: C2:C22, C2:C24, C5:C14, C5:C27, C8:C17, C8:C24, C9:C27, C9:N29, C14:N29, C17:C19, C19:C22

SMILES: CCc1ccc(Cc2ccccc2)[nH]1

Atoms in the order of the SMILES: C16, C1, C9, C27, C5, C14, C3, C22, C19, C17, C8, C24, C2, N29


atom x y z
H1 -0.286 -0.666 1.793
C2 -0.881 -2.304 -1.759
H3 2.122 3.474 0.571
C4 -0.499 -0.095 -0.859
H5 0.864 2.220 -1.145
C6 -2.097 -1.841 -0.974
H7 -2.493 -0.063 -0.010
H8 -0.700 -3.362 -1.593
C9 0.216 0.690 0.208
H10 2.178 2.659 2.907
C11 0.237 -1.381 -1.283
C12 0.247 0.238 1.527
C13 1.602 2.566 0.843
H14 0.969 0.585 3.514
N15 -1.774 -0.634 -0.420
H16 0.725 -1.803 -0.404
C17 1.632 2.110 2.154
O18 -3.161 -2.409 -0.862
C19 0.893 1.860 -0.124
H20 -0.635 0.553 -1.732
C21 0.951 0.945 2.495
H22 -1.105 -2.162 -2.818
H23 0.999 -1.179 -2.032

Bonds of each atom but hydrogen, with their lengths:
C2: C6 1.520, H8 1.086, C11 1.526, H22 1.092
C4: C9 1.505, C11 1.541, N15 1.452, H20 1.096
C6: C2 1.520, N15 1.367, O18 1.211
C9: C4 1.505, C12 1.395, C19 1.392
C11: C2 1.526, C4 1.541, H16 1.090, H23 1.087
C12: H1 1.083, C9 1.395, C21 1.390
C13: H3 1.081, C17 1.388, C19 1.391
N15: C4 1.452, C6 1.367, H7 1.006
C17: H10 1.080, C13 1.388, C21 1.392
O18: C6 1.211
C19: H5 1.083, C9 1.392, C13 1.391
C21: C12 1.390, H14 1.081, C17 1.392

Double bond: C6=O18
Aromatic bonds: C9:C12, C9:C19, C12:C21, C13:C17, C13:C19, C17:C21

SMILES: O=C1CC[C@H](c2ccccc2)N1

Atoms in the order of the SMILES: O18, C6, C2, C11, C4, C9, C12, C21, C17, C13, C19, N15